Conformers (computed, gas phase, atoms numbered as in the SMILES, hydrogens last, ±0.4 kJ/mol):

O=C(CC1CC1)/N=C/CO:

conformer	shape	ΔE (kJ/mol)
1	O1-C2-C3-C4 -124°; C2-C3-C4-C5 147°; O1-C2-N7-C8 48°; N7-C8-C9-O10 -1°; C8-C9-O10-H21 2°; hydrogen bond O10-H···N7 2.07 Å	0.0
2	O1-C2-C3-C4 12°; C2-C3-C4-C5 87°; O1-C2-N7-C8 -44°; N7-C8-C9-O10 -1°; C8-C9-O10-H21 1°; hydrogen bond O10-H···N7 2.07 Å	0.1
3	O1-C2-C3-C4 -88°; C2-C3-C4-C5 -153°; O1-C2-N7-C8 -45°; N7-C8-C9-O10 -1°; C8-C9-O10-H21 0°; hydrogen bond O10-H···N7 2.06 Å	2.4

O=C(CC1CC1)/N=C\CO:

conformer	shape	ΔE (kJ/mol)
1	O1-C2-C3-C4 -165°; C2-C3-C4-C5 77°; O1-C2-N7-C8 75°; N7-C8-C9-O10 5°; C8-C9-O10-H21 -64°; hydrogen bond O10-H···O1 2.16 Å	0.0
2	O1-C2-C3-C4 161°; C2-C3-C4-C5 -149°; O1-C2-N7-C8 -74°; N7-C8-C9-O10 -6°; C8-C9-O10-H21 63°; hydrogen bond O10-H···O1 2.13 Å	0.0
3	O1-C2-C3-C4 75°; C2-C3-C4-C5 82°; O1-C2-N7-C8 74°; N7-C8-C9-O10 9°; C8-C9-O10-H21 -66°; hydrogen bond O10-H···O1 2.16 Å	3.1
4	O1-C2-C3-C4 -128°; C2-C3-C4-C5 77°; O1-C2-N7-C8 59°; N7-C8-C9-O10 -83°; C8-C9-O10-H21 63°; hydrogen bond O10-H···O1 2.05 Å	3.5
5	O1-C2-C3-C4 0°; C2-C3-C4-C5 -84°; O1-C2-N7-C8 -57°; N7-C8-C9-O10 83°; C8-C9-O10-H21 -63°; hydrogen bond O10-H···O1 2.04 Å	6.1

O=C(CC1CC1)/N=C/F:

conformer	shape	ΔE (kJ/mol)
1	O1-C2-C3-C4 -125°; C2-C3-C4-C5 76°; O1-C2-N7-C8 55°	0.0
2	O1-C2-C3-C4 13°; C2-C3-C4-C5 87°; O1-C2-N7-C8 -49°	0.5
3	O1-C2-C3-C4 104°; C2-C3-C4-C5 155°; O1-C2-N7-C8 -61°	1.4